Geometry, calculated (gas phase, Å, at the energy minimum):

11
C3H4F3N
F -1.576 0.891 -0.435
N 0.058 -0.667 0.114
H -1.937 -0.734 0.658
H 1.954 -0.414 -0.858
F -1.647 -1.105 -1.280
C -1.305 -0.426 -0.171
H 0.251 1.213 1.185
C 0.772 0.329 0.846
F 1.619 -0.147 1.786
H 0.736 0.912 -1.265
C 1.076 0.147 -0.581

Structure: FC(F)[N@@]1C[C@@H]1F

14
C5H8S
H -1.739 -0.566 1.102
H 1.458 1.948 1.425
C -1.022 -0.538 0.302
H 1.583 0.179 1.590
H 0.389 -1.767 -0.903
H 2.954 1.118 0.968
C 1.870 1.040 0.990
H -0.925 1.601 -0.152
S 1.313 0.823 -0.709
C -0.444 0.657 -0.385
H -2.208 -0.136 -1.655
C -0.659 -1.589 -0.694
H -1.297 -2.462 -0.722
C -1.273 -0.308 -1.156

Structure: CS[C@@H]1[C@@H]2C[C@@H]21